Electron affinities of radicals, computed (gas phase, 298.15 K, machine-learned potential, ±0.5 kcal/mol)

radical,anion,electron affinity (kcal/mol)
CC#Cc1cc([NH])on1,CC#Cc1cc([NH-])on1,50.6
[CH2]S(=O)(=O)C(N)(O)CF,[CH2-]S(=O)(=O)C(N)(O)CF,62.0
CS(=O)(=O)C([NH])(O)CF,CS(=O)(=O)C([NH-])(O)CF,62.3